Computed bond dissociation enthalpies (gas phase, 298.15 K, from a machine-learned potential, ±0.5 kcal/mol)

**Fc1ccc(C2CCCO2)cc1**

bond: radicals formed, bond dissociation enthalpy (kcal/mol)
C-F: [F] (fluorine atom) + [c]1ccc(C2CCCO2)cc1, 126.7
C-C: Fc1cc[c]cc1 + [CH]1CCCO1, 98.8
C-H: Fc1[c]cc(C2CCCO2)cc1 + [H] (hydrogen atom), 114.9
C-H: Fc1c[c]c(C2CCCO2)cc1 + [H] (hydrogen atom), 112.4
C-H: Fc1ccc([C]2CCCO2)cc1 + [H] (hydrogen atom), 80.8
C-H: Fc1ccc(C2[CH]CCO2)cc1 + [H] (hydrogen atom), 98.5
C-H: Fc1ccc(C2C[CH]CO2)cc1 + [H] (hydrogen atom), 98.1
C-H: Fc1ccc(C2CC[CH]O2)cc1 + [H] (hydrogen atom), 93.6

**N#CCC1CCCO1**

C-C: [C]#N + [CH2]C1CCCO1, 122.8
C-C: [CH2]C#N + [CH]1CCCO1, 79.7
C-H: N#C[CH]C1CCCO1 + [H] (hydrogen atom), 94.6
C-H: N#CC[C]1CCCO1 + [H] (hydrogen atom), 93.3
C-H: N#CCC1[CH]CCO1 + [H] (hydrogen atom), 98.7
C-H: N#CCC1C[CH]CO1 + [H] (hydrogen atom), 98.4
C-H: N#CCC1CC[CH]O1 + [H] (hydrogen atom), 94.3

**N#Cc1ccc(C2CCCO2)cc1**

C-C: [C]#N + [c]1ccc(C2CCCO2)cc1, 134.5
C-C: N#Cc1cc[c]cc1 + [CH]1CCCO1, 99.0
C-H: N#Cc1[c]cc(C2CCCO2)cc1 + [H] (hydrogen atom), 114.1
C-H: N#Cc1c[c]c(C2CCCO2)cc1 + [H] (hydrogen atom), 114.3
C-H: N#Cc1ccc([C]2CCCO2)cc1 + [H] (hydrogen atom), 78.3
C-H: N#Cc1ccc(C2[CH]CCO2)cc1 + [H] (hydrogen atom), 98.9
C-H: N#Cc1ccc(C2C[CH]CO2)cc1 + [H] (hydrogen atom), 98.2
C-H: N#Cc1ccc(C2CC[CH]O2)cc1 + [H] (hydrogen atom), 93.8

**NC(=O)C1CCCO1**

C-N: [NH2] (amino radical) + O=[C]C1CCCO1, 101.9
C-C: N[C]=O + [CH]1CCCO1, 84.6
N-H: [NH]C(=O)C1CCCO1 + [H] (hydrogen atom), 115.9
C-H: NC(=O)[C]1CCCO1 + [H] (hydrogen atom), 86.1
C-H: NC(=O)C1[CH]CCO1 + [H] (hydrogen atom), 98.9
C-H: NC(=O)C1C[CH]CO1 + [H] (hydrogen atom), 98.8
C-H: NC(=O)C1CC[CH]O1 + [H] (hydrogen atom), 94.6